**Bond strengths (computed, isolated molecules, 298.15 K, ±1.8 kJ/mol)**

Brc1ccsn1

bond: radicals formed | bond dissociation enthalpy (kJ/mol)
- C-Br: bromine atom, [Br] + [c]1ccsn1 | 332
- C-H: Brc1c[c]sn1 + hydrogen atom, [H] | 490
- C-H: Brc1[c]csn1 + hydrogen atom, [H] | 493

Brc1cn[nH]c1

- C-Br: bromine atom, [Br] + [c]1cn[nH]c1 | 363
- N-H: BrC1=C[N]N=C1 + hydrogen atom, [H] | 440
- C-H: Brc1[c]n[nH]c1 + hydrogen atom, [H] | 498
- C-H: Brc1[c][nH]nc1 + hydrogen atom, [H] | 507

Brc1cnn(C=Nc2c[nH]nn2)c1

- C-Br: bromine atom, [Br] + [c]1cnn(C=Nc2c[nH]nn2)c1 | 362
- N-H: Brc1cnn(C=NC2=C[N]N=N2)c1 + hydrogen atom, [H] | 417
- C-N: BrC1=C[N]N=C1 + [CH]=Nc1c[nH]nn1 | 427
- C-N: [N]=Cn1cc(Br)cn1 + [c]1c[nH]nn1 | 446
- C-H: Brc1cnn([C]=Nc2c[nH]nn2)c1 + hydrogen atom, [H] | 449
- C-H: Brc1[c]nn(C=Nc2c[nH]nn2)c1 + hydrogen atom, [H] | 497
- C-H: Brc1cnn(C=Nc2[c][nH]nn2)c1 + hydrogen atom, [H] | 512
- C-H: Brc1[c]n(C=Nc2c[nH]nn2)nc1 + hydrogen atom, [H] | 513

Brc1cnoc1

- C-Br: bromine atom, [Br] + [c]1cnoc1 | 360
- C-H: Brc1[c]noc1 + hydrogen atom, [H] | 496
- C-H: Brc1[c]onc1 + hydrogen atom, [H] | 504